**Conformers, computed (isolated molecules, atoms numbered as in the SMILES, hydrogens last, machine-learned potential, ±0.4 kJ/mol)**

CN[C@H]1C[C@H](CO)[C@H]2CCCCC[C@H]2C1:

conformer: shape, relative energy (kJ/mol)
1: C1-N2-C3-C4 67°; C4-C5-C6-O7 59°; C5-C6-O7-H26 61°; N2 on C3 equatorial; C6 on C5 axial; C9 on C8 axial; C13 on C14 equatorial, 0.00
2: C1-N2-C3-C4 160°; C4-C5-C6-O7 54°; C5-C6-O7-H26 177°, 0.47
3: C1-N2-C3-C4 60°; C4-C5-C6-O7 -64°; C5-C6-O7-H26 -66°, 0.70
4: C1-N2-C3-C4 174°; C4-C5-C6-O7 -58°; C5-C6-O7-H26 -178°, 1.67
5: C1-N2-C3-C4 59°; C4-C5-C6-O7 52°; C5-C6-O7-H26 66°, 3.76

CN[C@H]1C[C@H](CO)[C@@H]2CCCCC[C@H]2C1:

1: C1-N2-C3-C4 164°; C4-C5-C6-O7 56°; C5-C6-O7-H26 176°; N2 on C3 equatorial; C6 on C5 axial; C9 on C8 equatorial; C13 on C14 equatorial, 0.00
2: C1-N2-C3-C4 66°; C4-C5-C6-O7 56°; C5-C6-O7-H26 176°; N2 on C3 equatorial; C6 on C5 axial; C9 on C8 equatorial; C13 on C14 equatorial, 2.48
3: C1-N2-C3-C4 65°; C4-C5-C6-O7 163°; C5-C6-O7-H26 -57°; N2 on C3 equatorial; C6 on C5 axial; C9 on C8 equatorial; C13 on C14 equatorial, 7.64
4: C1-N2-C3-C4 -66°; C4-C5-C6-O7 57°; C5-C6-O7-H26 61°; N2 on C3 equatorial; C6 on C5 axial; C9 on C8 equatorial; C13 on C14 equatorial, 10.03

CN[C@H]1C[C@@H](CO)[C@H]2CCCCC[C@@H]2C1:

1: C1-N2-C3-C4 73°; C4-C5-C6-O7 76°; C5-C6-O7-H26 -49°; N2 on C3 axial; C6 on C5 axial; C9 on C8 equatorial; C13 on C14 equatorial; hydrogen bond O7-H···N2 1.83 Å, 0.00
2: C1-N2-C3-C4 163°; C4-C5-C6-O7 -148°; C5-C6-O7-H26 177°; N2 on C3 axial; C6 on C5 axial; C9 on C8 equatorial; C13 on C14 equatorial, 30.16
3: C1-N2-C3-C4 57°; C4-C5-C6-O7 -178°; C5-C6-O7-H26 177°, 33.81
4: C1-N2-C3-C4 80°; C4-C5-C6-O7 -55°; C5-C6-O7-H26 63°, 35.75
5: C1-N2-C3-C4 158°; C4-C5-C6-O7 -63°; C5-C6-O7-H26 -60°, 36.09

CN[C@H]1C[C@H](CO)NCN1C#Cc1cn[nH]n1:

1: C1-N2-C3-C4 165°; C4-C5-C6-O7 57°; C5-C6-O7-H28 175°, 0.00
2: C1-N2-C3-C4 -69°; C4-C5-C6-O7 179°; C5-C6-O7-H28 40°; hydrogen bond O7-H···N8 2.27 Å, 1.58
3: C1-N2-C3-C4 165°; C4-C5-C6-O7 60°; C5-C6-O7-H28 -76°, 3.18
4: C1-N2-C3-C4 87°; C4-C5-C6-O7 -61°; C5-C6-O7-H28 -167°, 8.27
5: C1-N2-C3-C4 86°; C4-C5-C6-O7 -65°; C5-C6-O7-H28 78°, 10.31

CN[C@H]1C[C@@H](Cc2cc3cnccc3cn2)Cc2[nH]ccc21:

1: C1-N2-C3-C4 77°; C4-C5-C6-C7 -178°; C5-C6-C7-C8 -110°, 0.00
2: C1-N2-C3-C4 58°; C4-C5-C6-C7 179°; C5-C6-C7-C8 83°, 0.74
3: C1-N2-C3-C4 58°; C4-C5-C6-C7 -65°; C5-C6-C7-C8 -81°, 1.65
4: C1-N2-C3-C4 152°; C4-C5-C6-C7 -178°; C5-C6-C7-C8 -114°, 1.91
5: C1-N2-C3-C4 58°; C4-C5-C6-C7 59°; C5-C6-C7-C8 96°, 3.37

CN[C@H]1C[C@](Cl)(B(O)O)CC[C@H]2[C@H]1SCC[C@H]2[N+](=O)[O-]:

1: C1-N2-C3-C4 170°; C4-C5-B7-O8 -160°; C5-B7-O8-H28 -2°; C5-B7-O9-H29 175°; C16-C17-N18-O19 -135°; C11 on C12 equatorial; C3 on C13 equatorial; N18 on C17 axial, 0.00
2: C1-N2-C3-C4 170°; C4-C5-B7-O8 21°; C5-B7-O8-H28 175°; C5-B7-O9-H29 -1°; C16-C17-N18-O19 144°; C11 on C12 equatorial; C3 on C13 equatorial; N18 on C17 axial, 0.59
3: C1-N2-C3-C4 169°; C4-C5-B7-O8 -152°; C5-B7-O8-H28 -176°; C5-B7-O9-H29 175°; C16-C17-N18-O19 -134°; C11 on C12 equatorial; C3 on C13 equatorial; N18 on C17 axial, 8.50
4: C1-N2-C3-C4 169°; C4-C5-B7-O8 28°; C5-B7-O8-H28 175°; C5-B7-O9-H29 -176°; C16-C17-N18-O19 -50°; C11 on C12 equatorial; C3 on C13 equatorial; N18 on C17 axial, 8.98
5: C1-N2-C3-C4 -40°; C4-C5-B7-O8 -146°; C5-B7-O8-H28 -176°; C5-B7-O9-H29 178°; C16-C17-N18-O19 121°; C11 on C12 equatorial; C3 on C13 equatorial; N18 on C17 axial, 31.33